Electron affinities of radicals (calculated, gas phase, 298.15 K, ±2 kJ/mol):

radical	anion	electron affinity (kJ/mol)
[CH2]S(=O)(=O)c1cccc(C(=O)NCF)c1	[CH2-]S(=O)(=O)c1cccc(C(=O)NCF)c1	262
CS(=O)(=O)c1cccc(C(=O)[N]CF)c1	CS(=O)(=O)c1cccc(C(=O)[N-]CF)c1	356
COC(=O)[C](C=O)CSC	COC(=O)[C-](C=O)CSC	278
C=CC1[CH]C(=O)N(C(=O)OC)C1	C=CC1[CH-]C(=O)N(C(=O)OC)C1	206
N#C[CH]OC(=O)C(O)C=O	N#C[CH-]OC(=O)C(O)C=O	215
N#CCOC(=O)[C](O)C=O	N#CCOC(=O)[C-](O)C=O	267
N#CCOC(=O)C([O])C=O	N#CCOC(=O)C([O-])C=O	310
CC(C)c1nccc([O])n1	CC(C)c1nccc([O-])n1	330
[CH2]C(=O)NCC(CO)c1cccs1	[CH2-]C(=O)NCC(CO)c1cccs1	198
CC(=O)[N]CC(CO)c1cccs1	CC(=O)[N-]CC(CO)c1cccs1	316
CC(=O)NCC(C[O])c1cccs1	CC(=O)NCC(C[O-])c1cccs1	287
C=CC[SiH2]C[O]	C=CC[SiH2]C[O-]	177
C=CC(O)[CH]C(=O)O	C=CC(O)[CH-]C(=O)O	218
C=CC(O)CC([O])=O	C=CC(O)CC(=O)[O-]	381